**Acidities, calculated (gas phase, 298.15 K, from a machine-learned potential, ±0.5 kcal/mol)**

**NCCC(=O)NC[N+](=O)[O-]**

| ion formed | atom | deprotonation enthalpy (kcal/mol) |
| --- | --- | --- |
| NCCC(=O)[N-]C[N+](=O)[O-] | N | 344.3 |
| NCCC(=O)N[CH-][N+](=O)[O-] | C | 346.3 |
| NC[CH-]C(=O)NC[N+](=O)[O-] | C | 361.0 |

**NCCNC(=O)CBr**

| ion formed | atom | deprotonation enthalpy (kcal/mol) |
| --- | --- | --- |
| NCC[N-]C(=O)CBr | N | 350.2 |
| NCCNC(=O)[CH-]Br | C | 365.2 |

**NCCNC(=O)CC(=O)O**

| ion formed | atom | deprotonation enthalpy (kcal/mol) |
| --- | --- | --- |
| NCCNC(=O)CC(=O)[O-] | O | 330.0 |
| NCC[N-]C(=O)CC(=O)O | N | 337.1 |
| NCCNC(=O)[CH-]C(=O)O | C | 340.3 |